**Heats of reaction (computed, gas phase, 298.15 K, ±0.02 eV)**

reaction: reaction enthalpy (eV) | Gibbs energy of reaction (eV)
CC(=O)CCBr + chlorine (ClCl) ⇌ CC(=O)C(Cl)CBr + hydrogen chloride (Cl): -1.172 | -1.123
CC(=O)CCBr + methylamine (CN) ⇌ CN=C(C)CCBr + water (O): -0.039 | 0.017
CC(=O)CCBr + methane (C) ⇌ acetone (CC(C)=O) + bromoethane (CCBr): 0.092 | 0.019
CC(=O)CCBr + methane (C) ⇌ acetaldehyde (CC=O) + CCCBr: 0.390 | 0.334